Calculated isomers (gas phase, 298.15 K, from a machine-learned potential, ±0.3 kcal/mol)

**C8H7ClOS**

| isomer | enthalpy above the lowest of these (kcal/mol) |
| --- | --- |
| O=C(/C=C/c1cccs1)CCl | 0.0 |
| O=C(/C=C\c1cccs1)CCl | 4.4 |

**C18H29N2O2P**

| isomer | enthalpy above the lowest of these (kcal/mol) |
| --- | --- |
| CP(C)[C@@]1([C@@H](O)[C@@H]2CCCN2)Cc2oncc2[C@@H]2CCCC[C@@H]21 | 0.0 |
| CP(C)[C@@]1([C@@H](O)[C@@H]2CCCN2)Cc2oncc2[C@@H]2CCCC[C@H]21 | 5.2 |
| CP(C)[C@@]1([C@@H](O)[C@H]2CCCN2)Cc2oncc2[C@@H]2CCCC[C@@H]21 | 2.9 |
| CP(C)[C@@]1([C@@H](O)[C@@H]2CCCN2)Cc2oncc2[C@H]2CCCC[C@H]21 | 2.9 |